# Isomers (computed, gas phase, 298.15 K, ±0.9 kJ/mol)

## C13H13FO

isomer: ΔH relative to the lowest isomer listed (kJ/mol)
FC[C@H]1C=C[C@@H](Oc2ccccc2)C=C1: 0.2
FC[C@H]1C=C[C@H](Oc2ccccc2)C=C1: 0.0

## C5H13NSi

C[Si](C)(C)/C=C\N: 6.7
C[Si](C)(C)/C=C/N: 0.0

## C10H22OSi2

C[Si](C)(C)/C=C\[C@@H](C=O)[Si](C)(C)C: 7.8
C[Si](C)(C)/C=C/[C@@H](C=O)[Si](C)(C)C: 0.0

## C6H6N2O

N#C/C=C\C=N/[C@@H]1CO1: 18.1
N#C/C=C/C=N\[C@@H]1CO1: 17.6
N#C/C=C\C=N\[C@@H]1CO1: 1.0
N#C/C=C/C=N/[C@@H]1CO1: 0.0

## C13H18N4O2

OCC[C@@H]1CCN([C@@H](O)n2cnc3ncccc32)C1: 9.5
OCC[C@@H]1CCN([C@H](O)n2cnc3ncccc32)C1: 0.0

## C5H9BO3S

OB(O)[C@@H]1CCO[C@@H]2S[C@H]21: 143.6
OB(O)[C@@H]1CCO[C@H]2S[C@H]21: 12.0
OB(O)[C@@H]1CCO[C@@H]2S[C@@H]21: 0.0